## Vibrations (calculated, isolated molecules, harmonic)

### CCO[C@@H]1C[C@@H]1C(=O)OC, C7H12O3

Vibrational wavenumbers, cm⁻¹: 41, 55, 93, 138, 149, 165, 210, 230, 261, 328, 377, 408, 465, 533, 671, 782, 811, 825, 834, 858, 923, 970, 1015, 1069, 1078, 1099, 1114, 1134, 1159, 1186, 1188, 1194, 1212, 1229, 1265, 1308, 1386, 1411, 1422, 1443, 1480, 1492, 1495, 1496, 1509, 1510, 1532, 1792, 2994, 3031, 3051, 3062, 3116, 3132, 3139, 3143, 3153, 3176, 3207, 3255
Zero-point energy: 116.9 kcal/mol
Entropy at 298.15 K (vibrations below 60 cm^-1 counted as 60): 434.4 J/(mol K)
Rotational constants (GHz): 1.705, 1.018, 0.752

### CC[C@@H]1CCC[C@@H](C(C)=O)O1, C9H16O2

Vibrational wavenumbers, cm⁻¹: 53, 70, 97, 108, 139, 202, 214, 257, 286, 342, 362, 402, 437, 478, 492, 551, 574, 678, 758, 776, 842, 872, 898, 912, 946, 967, 1002, 1026, 1040, 1062, 1078, 1119, 1131, 1156, 1174, 1205, 1216, 1253, 1289, 1302, 1321, 1348, 1364, 1374, 1383, 1392, 1398, 1404, 1414, 1425, 1468, 1474, 1479, 1481, 1488, 1506, 1507, 1517, 1770, 2939, 3030, 3032, 3037, 3038, 3044, 3051, 3052, 3078, 3085, 3095, 3110, 3116, 3127, 3131, 3168
Zero-point energy: 150.7 kcal/mol
Entropy at 298.15 K (vibrations below 60 cm^-1 counted as 60): 443.9 J/(mol K)
Rotational constants (GHz): 1.442, 0.974, 0.679

### CS(=O)(=O)/C=C/c1ccccc1S[C@@H]1CC[C@@H]2CNCCC[C@H]21, C18H25NO2S2

Vibrational wavenumbers, cm⁻¹: 31, 42, 49, 54, 60, 72, 90, 104, 113, 171, 179, 206, 208, 224, 232, 248, 252, 282, 314, 324, 330, 341, 351, 378, 389, 429, 449, 471, 472, 494, 514, 520, 532, 540, 588, 611, 673, 701, 712, 737, 762, 769, 778, 818, 820, 839, 846, 857, 879, 883, 889, 901, 934, 954, 975, 981, 982, 990, 1005, 1007, 1023, 1028, 1058, 1067, 1074, 1078, 1089, 1098, 1110, 1144, 1146, 1149, 1172, 1179, 1193, 1211, 1217, 1222, 1248, 1253, 1266, 1270, 1294, 1303, 1304, 1309, 1328, 1328, 1336, 1341, 1348, 1363, 1368, 1370, 1379, 1391, 1392, 1396, 1412, 1463, 1472, 1473, 1479, 1492, 1494, 1497, 1499, 1505, 1510, 1514, 1602, 1636, 1663, 3001, 3002, 3009, 3025, 3031, 3037, 3044, 3046, 3052, 3060, 3068, 3072, 3074, 3078, 3092, 3104, 3154, 3161, 3173, 3181, 3186, 3191, 3199, 3210, 3499
Zero-point energy: 255.4 kcal/mol
Entropy at 298.15 K (vibrations below 60 cm^-1 counted as 60): 644.3 J/(mol K)
Rotational constants (GHz): 0.256, 0.205, 0.161

### CS(=O)(=O)/C=C/c1ccccc1S[C@@H]1CC[C@H]2CNCCC[C@H]21, C18H25NO2S2

Vibrational wavenumbers, cm⁻¹: 26, 32, 48, 51, 58, 72, 81, 115, 123, 166, 175, 198, 212, 225, 241, 244, 256, 276, 306, 324, 335, 354, 358, 372, 405, 421, 444, 473, 499, 507, 516, 517, 533, 541, 558, 572, 610, 702, 735, 750, 766, 770, 796, 822, 823, 846, 851, 859, 864, 896, 904, 919, 935, 950, 970, 976, 983, 988, 1000, 1005, 1015, 1034, 1054, 1057, 1079, 1081, 1096, 1102, 1129, 1144, 1152, 1172, 1178, 1180, 1196, 1206, 1211, 1231, 1245, 1256, 1258, 1273, 1296, 1300, 1304, 1305, 1326, 1329, 1336, 1349, 1354, 1358, 1369, 1372, 1376, 1386, 1397, 1399, 1434, 1460, 1469, 1472, 1482, 1484, 1491, 1494, 1498, 1504, 1505, 1510, 1603, 1635, 1666, 2940, 2956, 3007, 3018, 3025, 3030, 3035, 3042, 3044, 3055, 3066, 3068, 3072, 3087, 3094, 3110, 3153, 3157, 3180, 3182, 3186, 3189, 3198, 3209, 3542
Zero-point energy: 255.3 kcal/mol
Entropy at 298.15 K (vibrations below 60 cm^-1 counted as 60): 644.5 J/(mol K)
Rotational constants (GHz): 0.230, 0.216, 0.152

### CC(=O)n1nc(NC(=O)c2c(N)ncc3c2CCC[C@@H]3S)cc1C, C16H19N5O2S

Vibrational wavenumbers, cm⁻¹: 18, 22, 26, 52, 68, 76, 89, 108, 127, 142, 156, 166, 185, 195, 212, 214, 228, 239, 273, 309, 318, 343, 369, 380, 398, 409, 421, 433, 474, 487, 503, 524, 543, 556, 559, 571, 583, 602, 644, 651, 666, 672, 708, 736, 752, 783, 801, 820, 838, 842, 863, 884, 914, 938, 959, 974, 987, 998, 1004, 1034, 1063, 1069, 1071, 1082, 1109, 1117, 1134, 1164, 1173, 1193, 1215, 1234, 1240, 1263, 1291, 1292, 1320, 1330, 1353, 1367, 1372, 1381, 1383, 1390, 1413, 1425, 1458, 1470, 1473, 1476, 1479, 1483, 1486, 1496, 1497, 1502, 1515, 1572, 1608, 1618, 1640, 1651, 1726, 1788, 2712, 3011, 3019, 3038, 3056, 3060, 3070, 3093, 3095, 3099, 3135, 3147, 3148, 3153, 3181, 3302, 3568, 3630, 3694
Zero-point energy: 215.1 kcal/mol
Entropy at 298.15 K (vibrations below 60 cm^-1 counted as 60): 659.7 J/(mol K)
Rotational constants (GHz): 0.403, 0.104, 0.089

### COC(=O)c1cc(CC2CCCCC2)c2snnc2c1, C15H18N2O2S

Vibrational wavenumbers, cm⁻¹: 19, 31, 41, 68, 78, 115, 124, 139, 159, 178, 208, 239, 255, 285, 295, 315, 322, 351, 402, 407, 448, 469, 492, 511, 530, 542, 582, 590, 629, 643, 688, 754, 782, 783, 795, 803, 842, 853, 856, 886, 925, 925, 931, 941, 959, 986, 1024, 1044, 1054, 1060, 1077, 1102, 1111, 1128, 1136, 1152, 1172, 1186, 1211, 1221, 1244, 1260, 1280, 1299, 1305, 1309, 1331, 1355, 1358, 1367, 1378, 1387, 1392, 1393, 1396, 1408, 1446, 1478, 1485, 1485, 1490, 1490, 1497, 1500, 1504, 1508, 1513, 1597, 1648, 1778, 3013, 3017, 3021, 3022, 3027, 3029, 3032, 3065, 3068, 3072, 3076, 3077, 3082, 3098, 3151, 3183, 3191, 3234
Zero-point energy: 196.1 kcal/mol
Entropy at 298.15 K (vibrations below 60 cm^-1 counted as 60): 573.3 J/(mol K)
Rotational constants (GHz): 0.379, 0.220, 0.146